## Proton affinities, computed (isolated molecules, 298.15 K, ±1.8 kJ/mol)

### SC=Cc1ccco1

{"ion_formed": "[SH2+]C=Cc1ccco1", "atom": "S", "proton_affinity_kj_per_mol": 802.1}

### [SiH3]C=CS

{"ion_formed": "[SiH3]C=C[SH2+]", "atom": "S", "proton_affinity_kj_per_mol": 763.6}

### N#Cc1ccc(C=C[N+](=O)[O-])cc1

{"ion_formed": "[NH+]#Cc1ccc(C=C[N+](=O)[O-])cc1", "atom": "N", "proton_affinity_kj_per_mol": 791.4}

### O=[N+]([O-])C=CS

{"ion_formed": "O=[N+]([O-])C=C[SH2+]", "atom": "S", "proton_affinity_kj_per_mol": 688.4}